Computed bond dissociation enthalpies (isolated molecules, 298.15 K, ±0.4 kcal/mol)

C=C=CC(N)=O

| bond | radicals formed | bond dissociation enthalpy (kcal/mol) |
| --- | --- | --- |
| C-C | [CH]=C=C + N[C]=O | 78.7 |
| C-N | C=C=C[C]=O + amino radical ([NH2]) | 99.2 |
| C-H | [CH]=C=CC(N)=O + hydrogen atom ([H]) | 88.9 |
| C-H | C=C=[C]C(N)=O + hydrogen atom ([H]) | 93.1 |
| N-H | C=C=CC([NH])=O + hydrogen atom ([H]) | 112.4 |

C=C=CC1CCC1

| bond | radicals formed | bond dissociation enthalpy (kcal/mol) |
| --- | --- | --- |
| C-C | [CH]=C=C + [CH]1CCC1 | 80.8 |
| C-H | [CH]=C=CC1CCC1 + hydrogen atom ([H]) | 89.4 |
| C-H | C=C=[C]C1CCC1 + hydrogen atom ([H]) | 87.8 |
| C-H | C=C=C[C]1CCC1 + hydrogen atom ([H]) | 86.7 |
| C-H | C=C=CC1[CH]CC1 + hydrogen atom ([H]) | 100.7 |
| C-H | C=C=CC1C[CH]C1 + hydrogen atom ([H]) | 100.3 |

C=C=CC=C

| bond | radicals formed | bond dissociation enthalpy (kcal/mol) |
| --- | --- | --- |
| C-C | [CH]=C=C + vinyl radical ([CH]=C) | 94.0 |
| C-H | [CH]=C=CC=C + hydrogen atom ([H]) | 83.6 |
| C-H | C=C=[C]C=C + hydrogen atom ([H]) | 86.5 |
| C-H | C=[C]C=C=C + hydrogen atom ([H]) | 110.0 |
| C-H | [CH]=CC=C=C + hydrogen atom ([H]) | 112.6 |

C=C=CC=O

| bond | radicals formed | bond dissociation enthalpy (kcal/mol) |
| --- | --- | --- |
| C-C | [CH]=C=C + formyl radical ([CH]=O) | 76.5 |
| C-H | [CH]=C=CC=O + hydrogen atom ([H]) | 88.6 |
| C-H | C=C=[C]C=O + hydrogen atom ([H]) | 93.3 |
| C-H | C=C=C[C]=O + hydrogen atom ([H]) | 91.4 |

C=C=CCC(=O)O

| bond | radicals formed | bond dissociation enthalpy (kcal/mol) |
| --- | --- | --- |
| C-C | [CH]=C=C + [CH2]C(=O)O | 75.1 |
| C-C | [CH2]C=C=C + O=[C]O | 79.3 |
| C-O | C=C=CC[C]=O + hydroxyl radical ([OH]) | 109.0 |
| C-H | [CH]=C=CCC(=O)O + hydrogen atom ([H]) | 89.7 |
| C-H | C=C=[C]CC(=O)O + hydrogen atom ([H]) | 90.2 |
| C-H | C=C=C[CH]C(=O)O + hydrogen atom ([H]) | 82.2 |
| O-H | C=C=CCC([O])=O + hydrogen atom ([H]) | 109.7 |

C=C=CCCl

| bond | radicals formed | bond dissociation enthalpy (kcal/mol) |
| --- | --- | --- |
| C-C | [CH]=C=C + [CH2]Cl | 77.6 |
| C-Cl | [CH2]C=C=C + chlorine atom ([Cl]) | 71.1 |
| C-H | [CH]=C=CCCl + hydrogen atom ([H]) | 90.1 |
| C-H | C=C=[C]CCl + hydrogen atom ([H]) | 90.9 |
| C-H | C=C=C[CH]Cl + hydrogen atom ([H]) | 86.7 |

C=C=CCOC

| bond | radicals formed | bond dissociation enthalpy (kcal/mol) |
| --- | --- | --- |
| C-C | [CH]=C=C + [CH2]OC | 76.0 |
| C-O | [CH2]C=C=C + methoxy radical (C[O]) | 72.4 |
| C-O | C=C=CC[O] + methyl radical ([CH3]) | 84.0 |
| C-H | [CH]=C=CCOC + hydrogen atom ([H]) | 90.5 |
| C-H | C=C=[C]COC + hydrogen atom ([H]) | 90.0 |
| C-H | C=C=C[CH]OC + hydrogen atom ([H]) | 84.2 |
| C-H | [CH2]OCC=C=C + hydrogen atom ([H]) | 96.4 |

C=C=CCl

| bond | radicals formed | bond dissociation enthalpy (kcal/mol) |
| --- | --- | --- |
| C-Cl | [CH]=C=C + chlorine atom ([Cl]) | 70.9 |
| C-H | [CH]=C=CCl + hydrogen atom ([H]) | 88.5 |
| C-H | C=C=[C]Cl + hydrogen atom ([H]) | 94.2 |